Bond dissociation enthalpy by substituent, calculated (gas phase, 298.15 K, from a machine-learned potential, ±0.6 kcal/mol):

substituent,molecule,product,bond dissociation enthalpy (kcal/mol)
cyclopropyl,CN(C)c1ccc2cccc(C3CC3)c2c1,CN(C)c1ccc2c[c]cc(C3CC3)c2c1 + [H],112.7
hydroxymethyl,CN(C)c1ccc2cccc(CO)c2c1,CN(C)c1ccc2c[c]cc(CO)c2c1 + [H],113.0
carboxy,CN(C)c1ccc2cccc(C(=O)O)c2c1,CN(C)c1ccc2c[c]cc(C(=O)O)c2c1 + [H],113.5
chloro,CN(C)c1ccc2cccc(Cl)c2c1,CN(C)c1ccc2c[c]cc(Cl)c2c1 + [H],113.2
nitro,CN(C)c1ccc2cccc([N+](=O)[O-])c2c1,CN(C)c1ccc2c[c]cc([N+](=O)[O-])c2c1 + [H],113.9
dimethylamino,CN(C)c1ccc2cccc(N(C)C)c2c1,CN(C)c1ccc2c[c]cc(N(C)C)c2c1 + [H],112.4
acetamido,CC(=O)Nc1cccc2ccc(N(C)C)cc12,CC(=O)Nc1c[c]cc2ccc(N(C)C)cc12 + [H],113.1
vinyl,C=Cc1cccc2ccc(N(C)C)cc12,C=Cc1c[c]cc2ccc(N(C)C)cc12 + [H],112.8
methylsulfonyl,CN(C)c1ccc2cccc(S(C)(=O)=O)c2c1,CN(C)c1ccc2c[c]cc(S(C)(=O)=O)c2c1 + [H],113.6
mercapto,CN(C)c1ccc2cccc(S)c2c1,CN(C)c1ccc2c[c]cc(S)c2c1 + [H],113.0
aminomethyl,CN(C)c1ccc2cccc(CN)c2c1,CN(C)c1ccc2c[c]cc(CN)c2c1 + [H],112.8
carbamoyl,CN(C)c1ccc2cccc(C(N)=O)c2c1,CN(C)c1ccc2c[c]cc(C(N)=O)c2c1 + [H],113.1
methyl,Cc1cccc2ccc(N(C)C)cc12,Cc1c[c]cc2ccc(N(C)C)cc12 + [H],112.8
ethynyl,C#Cc1cccc2ccc(N(C)C)cc12,C#Cc1c[c]cc2ccc(N(C)C)cc12 + [H],113.2
formyl,CN(C)c1ccc2cccc(C=O)c2c1,CN(C)c1ccc2c[c]cc(C=O)c2c1 + [H],113.5
fluoro,CN(C)c1ccc2cccc(F)c2c1,CN(C)c1ccc2c[c]cc(F)c2c1 + [H],113.2
methoxycarbonyl,COC(=O)c1cccc2ccc(N(C)C)cc12,COC(=O)c1c[c]cc2ccc(N(C)C)cc12 + [H],113.3
H,CN(C)c1ccc2ccccc2c1,CN(C)c1ccc2c[c]ccc2c1 + [H],112.9
cyano,CN(C)c1ccc2cccc(C#N)c2c1,CN(C)c1ccc2c[c]cc(C#N)c2c1 + [H],113.7
tert-butyl,CN(C)c1ccc2cccc(C(C)(C)C)c2c1,CN(C)c1ccc2c[c]cc(C(C)(C)C)c2c1 + [H],112.6
methoxy,COc1cccc2ccc(N(C)C)cc12,COc1c[c]cc2ccc(N(C)C)cc12 + [H],112.6
acetyl,CC(=O)c1cccc2ccc(N(C)C)cc12,CC(=O)c1c[c]cc2ccc(N(C)C)cc12 + [H],113.3
methylthio,CSc1cccc2ccc(N(C)C)cc12,CSc1c[c]cc2ccc(N(C)C)cc12 + [H],112.8
acetoxy,CC(=O)Oc1cccc2ccc(N(C)C)cc12,CC(=O)Oc1c[c]cc2ccc(N(C)C)cc12 + [H],113.2
isopropyl,CC(C)c1cccc2ccc(N(C)C)cc12,CC(C)c1c[c]cc2ccc(N(C)C)cc12 + [H],112.6
hydroxy,CN(C)c1ccc2cccc(O)c2c1,CN(C)c1ccc2c[c]cc(O)c2c1 + [H],112.9
amino,CN(C)c1ccc2cccc(N)c2c1,CN(C)c1ccc2c[c]cc(N)c2c1 + [H],112.7
bromo,CN(C)c1ccc2cccc(Br)c2c1,CN(C)c1ccc2c[c]cc(Br)c2c1 + [H],113.2
ethyl,CCc1cccc2ccc(N(C)C)cc12,CCc1c[c]cc2ccc(N(C)C)cc12 + [H],112.7
trifluoromethyl,CN(C)c1ccc2cccc(C(F)(F)F)c2c1,CN(C)c1ccc2c[c]cc(C(F)(F)F)c2c1 + [H],113.6

substituent,molecule,product,bond dissociation enthalpy (kcal/mol)
acetamido,CC(=O)NCOc1cccc(C2CC2)c1,CC(=O)NCOc1[c]c(C2CC2)ccc1 + [H],113.0
benzyl,c1ccc(CCOc2cccc(C3CC3)c2)cc1,[c]1c(OCCc2ccccc2)cccc1C1CC1 + [H],113.1
vinyl,C=CCOc1cccc(C2CC2)c1,C=CCOc1[c]c(C2CC2)ccc1 + [H],112.1
bromo,BrCOc1cccc(C2CC2)c1,BrCOc1[c]c(C2CC2)ccc1 + [H],111.8
acetoxy,CC(=O)OCOc1cccc(C2CC2)c1,CC(=O)OCOc1[c]c(C2CC2)ccc1 + [H],112.4
methylthio,CSCOc1cccc(C2CC2)c1,CSCOc1[c]c(C2CC2)ccc1 + [H],112.1
isopropyl,CC(C)COc1cccc(C2CC2)c1,CC(C)COc1[c]c(C2CC2)ccc1 + [H],113.8
trifluoromethyl,FC(F)(F)COc1cccc(C2CC2)c1,FC(F)(F)COc1[c]c(C2CC2)ccc1 + [H],112.7
H,COc1cccc(C2CC2)c1,COc1[c]c(C2CC2)ccc1 + [H],112.8
methoxycarbonyl,COC(=O)COc1cccc(C2CC2)c1,COC(=O)COc1[c]c(C2CC2)ccc1 + [H],111.8
hydroxymethyl,OCCOc1cccc(C2CC2)c1,OCCOc1[c]c(C2CC2)ccc1 + [H],112.9
formyl,O=CCOc1cccc(C2CC2)c1,O=CCOc1[c]c(C2CC2)ccc1 + [H],112.2
aminomethyl,NCCOc1cccc(C2CC2)c1,NCCOc1[c]c(C2CC2)ccc1 + [H],113.8
chloro,ClCOc1cccc(C2CC2)c1,ClCOc1[c]c(C2CC2)ccc1 + [H],113.9
methoxy,COCOc1cccc(C2CC2)c1,COCOc1[c]c(C2CC2)ccc1 + [H],112.4
nitro,O=[N+]([O-])COc1cccc(C2CC2)c1,O=[N+]([O-])COc1[c]c(C2CC2)ccc1 + [H],113.6
fluoro,FCOc1cccc(C2CC2)c1,FCOc1[c]c(C2CC2)ccc1 + [H],113.6
amino,NCOc1cccc(C2CC2)c1,NCOc1[c]c(C2CC2)ccc1 + [H],110.2
tert-butyl,CC(C)(C)COc1cccc(C2CC2)c1,CC(C)(C)COc1[c]c(C2CC2)ccc1 + [H],113.8
cyclopropyl,c1cc(OCC2CC2)cc(C2CC2)c1,[c]1c(OCC2CC2)cccc1C1CC1 + [H],113.7
ethyl,CCCOc1cccc(C2CC2)c1,CCCOc1[c]c(C2CC2)ccc1 + [H],112.7
acetyl,CC(=O)COc1cccc(C2CC2)c1,CC(=O)COc1[c]c(C2CC2)ccc1 + [H],113.8
hydroxy,OCOc1cccc(C2CC2)c1,OCOc1[c]c(C2CC2)ccc1 + [H],112.7
carbamoyl,NC(=O)COc1cccc(C2CC2)c1,NC(=O)COc1[c]c(C2CC2)ccc1 + [H],112.4
dimethylamino,CN(C)COc1cccc(C2CC2)c1,CN(C)COc1[c]c(C2CC2)ccc1 + [H],111.5
phenyl,c1ccc(COc2cccc(C3CC3)c2)cc1,[c]1c(OCc2ccccc2)cccc1C1CC1 + [H],111.3
cyano,N#CCOc1cccc(C2CC2)c1,N#CCOc1[c]c(C2CC2)ccc1 + [H],111.8
mercapto,SCOc1cccc(C2CC2)c1,SCOc1[c]c(C2CC2)ccc1 + [H],112.1
ethynyl,C#CCOc1cccc(C2CC2)c1,C#CCOc1[c]c(C2CC2)ccc1 + [H],111.9
carboxy,O=C(O)COc1cccc(C2CC2)c1,O=C(O)COc1[c]c(C2CC2)ccc1 + [H],112.3
methylsulfonyl,CS(=O)(=O)COc1cccc(C2CC2)c1,CS(=O)(=O)COc1[c]c(C2CC2)ccc1 + [H],112.3
methyl,CCOc1cccc(C2CC2)c1,CCOc1[c]c(C2CC2)ccc1 + [H],112.0